Computed tautomeric equilibria (isolated molecules, 298.15 K, from a machine-learned potential, ±1.5 kJ/mol)

tautomer A	tautomer B	ΔH (A to B) (kJ/mol)	ΔG (A to B) (kJ/mol)	B at equilibrium (%)
C=CC(=O)CC(C)C	C=CC(O)=CC(C)C	36	36	<1
O=CC1CCN(Br)C1	OC=C1CCN(Br)C1	30	31	<1
C=Cc1ccc(N)o1	CC=C1C=CC(=N)O1	-13	-13	>99
C=Cc1ccc(N)o1	C=CC1=CCC(=N)O1	14	15	<1
CCC(=O)C(O)S	CC=C(O)C(O)S	47	48	<1
CCC(=O)C(O)S	CCC(O)C(=O)S	-19	-16	>99
CCC(=O)C(O)S	CCC(O)=C(O)S	37	37	<1
CCC(=O)C(O)S	CCC(O)C(O)=S	-3	0	47